**Bond lengths and angles of C=C[C@@H](C=O)N/C=C\c1ccncc1, calculated (isolated molecules, atoms numbered as in the SMILES, hydrogens last)**

| bond | length (Å) |
| --- | --- |
| C1=C2 | 1.331 |
| C2-C3 | 1.503 |
| C3-C4 | 1.517 |
| C4=O5 | 1.205 |
| C3-N6 | 1.440 |
| N6-C7 | 1.377 |
| C7=C8 | 1.348 |
| C8-C9 | 1.459 |
| C9:C10 | 1.399 |
| C10:C11 | 1.390 |
| C11:N12 | 1.334 |
| N12:C13 | 1.338 |
| C13:C14 | 1.385 |
| C14:C9 | 1.400 |
| C1-H15 | 1.082 |
| C1-H16 | 1.080 |
| C2-H17 | 1.084 |
| C3-H18 | 1.102 |
| C4-H19 | 1.102 |
| N6-H20 | 1.010 |
| C7-H21 | 1.083 |
| C8-H22 | 1.081 |
| C10-H23 | 1.080 |
| C11-H24 | 1.083 |
| C13-H25 | 1.083 |
| C14-H26 | 1.082 |

| angle | value (degrees) |
| --- | --- |
| C1-C2-C3 | 123.6 |
| C2-C3-C4 | 109.7 |
| C2-C3-N6 | 112.1 |
| C4-C3-N6 | 108.8 |
| C3-C4-O5 | 123.4 |
| C3-N6-C7 | 118.7 |
| N6-C7-C8 | 127.8 |
| C7-C8-C9 | 127.5 |
| C8-C9-C10 | 124.3 |
| C8-C9-C14 | 119.6 |
| C10-C9-C14 | 116.1 |
| C9-C10-C11 | 119.5 |
| C10-C11-N12 | 124.4 |
| C11-N12-C13 | 116.1 |